# Computed conformers of CCO[C@H]1N[C@@H](C(=O)Nc2nccs2)CC[C@H]1C (isolated molecules, atoms numbered as in the SMILES, hydrogens last, ±0.4 kJ/mol)

| conformer | shape | relative energy (kJ/mol) |
| --- | --- | --- |
| 1 | C1-C2-O3-C4 -178°; C2-O3-C4-N5 71°; N5-C6-C7-O8 159°; C6-C7-N9-C10 -178°; C7-N9-C10-N11 -180°; O3 on C4 equatorial; C7 on C6 equatorial; C18 on C17 axial | 0.0 |
| 2 | C1-C2-O3-C4 178°; C2-O3-C4-N5 68°; N5-C6-C7-O8 -164°; C6-C7-N9-C10 178°; C7-N9-C10-N11 179° | 6.5 |
| 3 | C1-C2-O3-C4 -77°; C2-O3-C4-N5 85°; N5-C6-C7-O8 -163°; C6-C7-N9-C10 175°; C7-N9-C10-N11 -180° | 15.1 |
| 4 | C1-C2-O3-C4 85°; C2-O3-C4-N5 77°; N5-C6-C7-O8 20°; C6-C7-N9-C10 -176°; C7-N9-C10-N11 178°; hydrogen bond N5-H···O8 2.13 Å | 23.4 |
| 5 | C1-C2-O3-C4 88°; C2-O3-C4-N5 80°; N5-C6-C7-O8 160°; C6-C7-N9-C10 -177°; C7-N9-C10-N11 179° | 26.5 |